**Computed geometry (gas phase, Å, at the energy minimum)**

30
C10H17NOS
H 0.3973 2.8836 2.3061
C -0.4185 0.4754 3.0793
H 0.4148 -2.7890 -3.2621
H -0.1051 2.7076 -0.0715
H 1.2043 0.9655 1.1294
C 0.5404 -0.7806 -2.9287
C -0.6175 2.5867 2.0114
C 0.6026 -2.5530 -1.2418
C -0.5691 1.9874 0.6063
H -1.2565 3.4659 2.0484
C 0.2337 0.6990 0.6980
C 0.0104 -1.5763 -0.2503
H -1.0751 0.2601 -1.9470
H 0.2573 -3.5694 -1.0573
C -0.4538 -0.1990 1.7267
H -1.5072 -0.3157 1.4547
H -0.9122 -0.1098 3.8513
C 0.5220 -0.1654 -0.5479
H 1.6368 -0.6875 -2.9679
O -1.1462 1.6927 2.9805
H 0.1549 -0.5719 -3.9260
H -1.0748 -1.5986 -0.3837
C 0.0164 0.2445 -1.9238
H 0.6176 0.6687 3.3834
N 0.1182 -2.1297 -2.5565
H 0.3748 1.2385 -2.1983
H 1.6107 -0.2493 -0.6280
H 1.6992 -2.5372 -1.1580
H -1.5823 1.7929 0.2484
S 0.3069 -1.8362 1.5250

Structure: C1C[C@H]2[C@H]3CCOC[C@@H]3S[C@@H]2CN1

20
C6H7N3O3S
C 0.5336 0.4280 0.4299
H -3.7100 1.3710 0.2483
H 1.2829 0.6797 -2.2179
S 2.0700 -1.6910 -0.5587
C 1.8551 0.1874 -0.3425
H 2.8941 0.9346 -1.9141
O -0.7520 0.2089 -1.6188
C -2.9794 1.0101 -0.4650
O -1.7375 0.9597 0.2545
H -3.2427 0.0183 -0.8215
H 2.6657 0.4541 0.3334
O -0.2711 -1.0576 2.3712
C -0.6998 0.5185 -0.4565
N 1.9638 0.9609 -1.5262
C 0.4318 -0.7856 1.2868
N 0.0340 -2.4710 2.6486
C 1.1148 -1.8795 0.8844
H -2.8938 1.6873 -1.3098
N 0.8302 -2.8842 1.7700
H 0.6102 1.3505 1.0039

Structure: COC(=O)[C@H]1c2onnc2S[C@H]1N

17
C5H8O4
C -0.9346 -0.1195 -1.3475
O 0.7835 -0.4005 2.7978
H -0.7910 1.0180 1.2796
H -2.2978 -1.0989 -0.1467
O 1.1978 -1.2268 0.7684
O 0.5419 1.5866 -0.5868
C 0.2972 0.6868 -1.6470
H 1.4591 -0.7305 -1.1139
H 1.6649 -0.7717 2.9290
H -1.4186 -0.5215 -2.2283
H 0.1569 1.2416 -2.5763
C -1.4280 -0.4547 -0.1543
C -0.8969 -0.0625 1.1927
H -1.5737 -0.3823 1.9835
O 1.4002 -0.1409 -1.8799
C 0.4584 -0.6346 1.5144
H 1.3805 2.0112 -0.7846

Structure: O=C(O)C/C=C\C(O)O

26
C13H11NO
H -1.4370 -0.1389 1.0673
C 3.2373 -1.3837 1.3427
C 2.3179 -2.1712 2.1887
H -3.8272 0.3248 0.7544
C 3.4261 0.0773 1.6388
H 4.4172 0.4848 1.5164
H 0.6694 -0.1114 1.2927
H 1.1366 0.2527 -1.7122
H 2.4549 -3.2644 2.1475
C -3.6047 0.9620 -1.2841
C -2.7151 1.1684 -2.3375
C 2.6538 -0.2961 0.4173
N -6.1306 1.4405 -1.6113
C 1.2045 -0.0667 0.3531
C -5.0019 1.2259 -1.4632
H -3.0830 1.5276 -3.2873
C -3.1318 0.4922 -0.0550
C -0.8737 0.4491 -0.9293
C -1.3655 0.9100 -2.1544
H 3.1748 -0.2174 -0.5271
C 0.5632 0.1992 -0.7922
H 2.8528 0.4505 2.4750
H -0.6766 1.0724 -2.9725
C -1.7831 0.2379 0.1156
O 1.4515 -1.6916 2.8864
H 4.0700 -1.9342 0.9303

Structure: N#Cc1ccc(/C=C/[C@H]2C[C@H]2C=O)cc1

26
C13H11NO
H 1.6747 -1.7148 1.8184
C -2.3134 0.7917 -3.3049
C 2.8019 0.0747 2.3838
C -2.3045 -0.5682 -2.9968
H 3.0447 1.0488 1.9869
C -1.4891 -1.0345 -1.9772
O 2.2311 -2.0017 4.3486
C -3.1565 1.2851 -4.3536
H 0.1863 -1.7996 -0.1112
C -0.6748 -0.1660 -1.2430
H 3.6310 -0.5371 2.7058
C -0.6852 1.1948 -1.5763
H -2.9322 -1.2478 -3.5543
C -1.4946 1.6726 -2.5914
C 1.5556 -0.0276 3.2249
C 0.1469 -0.7165 -0.1628
H -1.4960 2.7231 -2.8429
C 1.6186 -0.6345 1.8201
H -1.4850 -2.0894 -1.7384
H -0.0470 1.8874 -1.0466
C 0.8178 -0.0134 0.7588
H 0.9158 -0.7463 5.2017
H 0.7830 1.0715 0.7548
H 0.9466 0.8557 3.3492
N -3.8414 1.6825 -5.1990
C 1.5658 -0.9904 4.3455

Structure: N#Cc1ccc(/C=C/[C@H]2C[C@@H]2C=O)cc1